# Computed geometry (isolated molecules, Å, at the energy minimum)

## CCCC(C)(C)c1cn[nH]c1, C9H16N2

Rotational constants (GHz): 1.455, 0.795, 0.661

27
CCCC(C)(C)c1cn[nH]c1
H -0.6894 1.6245 0.4422
C 1.7623 0.8976 1.2334
H -2.7398 1.3312 -2.6394
C 1.7662 -0.4191 -0.8733
H 2.4748 0.2107 1.6901
H -1.6114 -0.2078 -1.0179
C -2.0602 1.7144 -1.8795
C 0.1658 -2.2886 0.7046
C 0.8753 0.1664 0.2203
N -0.6891 -2.8587 1.5865
H 1.1940 -0.9987 -1.5969
C -0.8140 -0.7946 1.9801
H -1.5387 2.5749 -2.3003
H -1.1527 0.1057 2.4652
H 2.5271 -1.0704 -0.4412
H 1.1625 1.3405 2.0287
C 0.1188 -0.9287 0.9246
H 0.4740 2.0069 -0.8102
H 2.2756 0.3827 -1.4093
N -1.3011 -1.9653 2.3778
H -2.6605 2.0691 -1.0413
H -0.5123 0.2860 -2.2902
H -0.8930 -3.8328 1.7030
H 0.7278 -2.8802 0.0040
C -1.0715 0.6492 -1.4258
H 2.3186 1.6973 0.7413
C -0.1092 1.1877 -0.3766

## CC(=O)C[C@H](C=O)/C=C/c1ccco1, C11H12O3

Rotational constants (GHz): 1.895, 0.250, 0.245

26
CC(=O)C[C@H](C=O)/C=C/c1ccco1
O 1.6571 -0.1259 2.8048
C -3.7260 1.0166 -2.5311
C -1.6663 0.5381 -1.0776
C 1.5726 -0.1311 0.3945
H -4.0140 1.1592 -3.5677
C -0.4983 -0.4274 -0.9786
H -0.3341 -0.3827 1.2309
C 0.2469 -0.3056 0.3180
H -0.1956 -2.6199 -1.1840
H -2.4188 0.3140 -0.3205
H 4.4140 0.2831 1.1005
H 2.1604 -0.0518 -0.5123
C -0.9897 -1.8571 -1.1124
C 2.5815 0.0062 3.7927
O -1.7087 0.1179 -3.4226
C 2.3250 -0.0240 1.6208
H 4.7304 0.3204 3.8274
H -3.8385 1.9451 -1.9717
H 2.2051 -0.0530 4.7967
H -1.3240 1.5606 -0.8965
C 3.8193 0.1894 3.2724
H -4.3792 0.2754 -2.0686
H 0.1933 -0.2600 -1.8076
C -2.3120 0.5135 -2.4498
C 3.6542 0.1702 1.8533
O -2.1545 -2.1712 -1.1109

## CP(C)CCc1nnn(/C=C/F)c1Br, C8H12BrFN3P

Rotational constants (GHz): 0.705, 0.261, 0.226

26
CP(C)CCc1nnn(/C=C/F)c1Br
H -1.7376 -1.5153 -0.4036
H -0.7091 -2.8316 -2.9995
C -1.5970 0.6260 -0.5358
H -0.3275 -0.3919 -3.7910
H 1.4369 -0.4426 -3.6009
Br 1.4608 2.3382 0.0507
C -0.9128 0.7716 0.7769
P 0.3538 -1.1510 -1.5493
H 1.0192 -3.1500 -2.7526
C -1.4054 -0.7733 -1.1328
H -2.0250 -0.8850 -2.0271
N -0.5854 0.4417 2.9078
H -2.6608 0.8162 -0.3925
C 0.1008 -2.8214 -2.2677
N -1.3962 0.2056 1.9167
H 0.5244 0.8799 -2.8871
H 2.2976 2.1146 2.7526
H -1.2224 1.3881 -1.2213
C 1.5102 1.3498 4.5562
F 2.5479 1.7670 5.2879
C 0.4994 -0.1869 -3.1080
C 1.4994 1.5898 3.2513
H 0.7469 0.8320 5.1126
N 0.4440 1.1674 2.4278
C 0.2679 1.3895 1.1007
H -0.1302 -3.5286 -1.4721

## N#C[C@](N)(CC(=O)O)C(N)=O, C5H7N3O3

Rotational constants (GHz): 1.600, 0.884, 0.777

18
N#C[C@](N)(CC(=O)O)C(N)=O
O -2.1041 -0.0038 -0.4467
H 1.2705 0.5486 -2.9804
H -3.1993 -1.8733 0.2499
N 0.1497 1.6590 0.3173
O 0.7243 -1.3873 -1.4414
N 2.9190 0.1789 1.5278
H 0.1245 -1.7315 0.9968
C -1.6666 -0.8184 0.3286
H -0.4747 -0.4445 2.0410
C 0.8108 -0.2100 -1.1612
H -0.8279 1.6815 0.0506
C 1.9076 0.2156 0.9694
O -2.3528 -1.9002 0.7145
H 0.2452 2.0534 1.2432
N 1.1255 0.7762 -2.0147
C -0.3244 -0.7418 1.0020
H 1.0780 1.7286 -1.6996
C 0.5949 0.2690 0.3029

## O=[N+]([O-])CC[C@H](Cl)[N+](=O)[O-], C3H5ClN2O4

Rotational constants (GHz): 1.759, 0.732, 0.641

15
O=[N+]([O-])CC[C@H](Cl)[N+](=O)[O-]
H -1.6031 -0.0446 0.4829
N -0.2997 1.0209 1.7079
C 0.9209 -0.6063 -0.5770
C -0.9633 0.8271 0.3860
H 1.4700 -0.6922 0.3528
O -0.9842 -1.7831 -1.2648
H -0.4203 0.6347 -1.6613
H 0.7735 1.4971 -0.6942
N 0.0641 -1.8520 -0.6416
H -1.5498 1.7201 0.2035
O -0.2156 2.1555 2.1444
O 0.1512 0.0167 2.2444
O 0.4982 -2.8324 -0.0708
C 0.0882 0.6498 -0.6998
Cl 2.0699 -0.7111 -1.9124